## Bond strengths (computed, gas phase, 298.15 K, some bonds left out, machine-learned potential, ±2 kJ/mol)

### CSc1ccncc1

bond: radicals formed; bond dissociation enthalpy (kJ/mol)
C-S: [CH3] + [S]c1ccncc1; 297.9
C-S: C[S] + [c]1ccncc1; 362.5
C-H: [CH2]Sc1ccncc1 + [H]; 396.7
C-H: CSc1c[c]ncc1 + [H]; 447.5
C-H: CSc1[c]cncc1 + [H]; 471.5

### Cc1cc(CO)ccn1

C-O: [CH2]c1ccnc(C)c1 + [OH]; 342.6
C-H: Cc1cc([CH]O)ccn1 + [H]; 346.6
C-H: [CH2]c1cc(CO)ccn1 + [H]; 380.9
C-C: [CH3] + OCc1c[c]ncc1; 418.2
O-H: Cc1cc(C[O])ccn1 + [H]; 439.5
C-H: Cc1cc(CO)c[c]n1 + [H]; 447.3
C-H: Cc1[c]c(CO)ccn1 + [H]; 471.5
C-H: Cc1cc(CO)[c]cn1 + [H]; 474.8